Calculated positions (Å) and forces (eV/Å, ±0.009), one bond to hydrogen stretched or pressed. Atoms in the order of the SMILES, hydrogens last

molecule	bond	relaxed length (Å)	length (Å)	force on H, away from its neighbour (eV/Å)	energy above the relaxed shape (eV)
OCC(=S)COC(F)(F)F	C5–H15	1.086	1.303	-4.056	0.538

## OCC(=S)COC(F)(F)F

atom x y z Fx Fy Fz
O1 0.478 0.604 -2.137 -0.014 0.011 -0.019
C2 -0.338 -0.457 -1.687 0.036 0.006 -0.018
C3 -1.204 -0.072 -0.511 -0.106 -0.006 0.240
S4 -2.727 -0.579 -0.333 -0.014 -0.017 -0.043
C5 -0.582 0.867 0.491 -1.611 -0.206 3.113
O6 0.824 0.608 0.686 -0.203 0.081 0.057
C7 1.113 -0.326 1.608 -0.026 -0.060 0.068
F8 0.657 -0.005 2.818 0.068 -0.010 0.001
F9 2.425 -0.446 1.669 0.000 0.001 -0.011
F10 0.591 -1.519 1.303 -0.001 0.008 -0.002
H11 1.214 0.694 -1.529 0.024 0.002 0.008
H12 0.257 -1.329 -1.398 -0.008 0.007 0.008
H13 -0.981 -0.750 -2.512 -0.003 0.000 0.004
H14 -0.618 1.878 0.091 -0.070 0.023 0.159
H15 -1.218 0.826 1.628 1.928 0.161 -3.565